Bond strengths (computed, gas phase, 298.15 K, machine-learned potential, ±2 kJ/mol):

CC(=O)CC=CCC(C)C:

bond,radicals formed,bond dissociation enthalpy (kJ/mol)
C-H,CC(=O)C[C]=CCC(C)C + [H] (hydrogen atom),454
C-H,CC(=O)CC=[C]CC(C)C + [H] (hydrogen atom),453
C-H,[CH2]C(C)CC=CCC(C)=O + [H] (hydrogen atom),426
C-C,[CH]=CCC(C)=O + [CH2]C(C)C,424
C-H,C[C](C)CC=CCC(C)=O + [H] (hydrogen atom),407
C-H,[CH2]C(=O)CC=CCC(C)C + [H] (hydrogen atom),403
C-C,[CH2]C(C)=O + [CH]=CCC(C)C,398
C-C,C[CH]CC=CCC(C)=O + [CH3] (methyl radical),372
C-H,CC(=O)CC=C[CH]C(C)C + [H] (hydrogen atom),357
C-C,[CH3] (methyl radical) + CC(C)CC=CC[C]=O,352
C-H,CC(=O)[CH]C=CCC(C)C + [H] (hydrogen atom),339
C-C,[CH2]C=CCC(C)=O + C[CH]C (isopropyl radical),308
C-C,C[C]=O (acetyl radical) + [CH2]C=CCC(C)C,287

CC(=O)CC=CCC(N)=O:

bond,radicals formed,bond dissociation enthalpy (kJ/mol)
N-H,CC(=O)CC=CCC([NH])=O + [H] (hydrogen atom),481
C-H,CC(=O)C[C]=CCC(N)=O + [H] (hydrogen atom),457
C-H,CC(=O)CC=[C]CC(N)=O + [H] (hydrogen atom),454
C-N,CC(=O)CC=CC[C]=O + [NH2] (amino radical),425
C-C,[CH]=CCC(C)=O + [CH2]C(N)=O,421
C-C,[CH2]C(C)=O + [CH]=CCC(N)=O,411
C-H,[CH2]C(=O)CC=CCC(N)=O + [H] (hydrogen atom),404
C-C,[CH3] (methyl radical) + NC(=O)CC=CC[C]=O,360
C-H,CC(=O)CC=C[CH]C(N)=O + [H] (hydrogen atom),354
C-H,CC(=O)[CH]C=CCC(N)=O + [H] (hydrogen atom),347
C-C,[CH2]C=CCC(C)=O + N[C]=O,316
C-C,C[C]=O (acetyl radical) + [CH2]C=CCC(N)=O,297

CC(=O)CC=CCCN:

bond,radicals formed,bond dissociation enthalpy (kJ/mol)
C-H,CC(=O)CC=[C]CCN + [H] (hydrogen atom),457
C-H,CC(=O)C[C]=CCCN + [H] (hydrogen atom),456
C-C,[CH]=CCC(C)=O + [CH2]CN,430
N-H,CC(=O)CC=CCC[NH] + [H] (hydrogen atom),423
C-H,[CH2]C(=O)CC=CCCN + [H] (hydrogen atom),405
C-C,[CH2]C(C)=O + [CH]=CCCN,402
C-H,CC(=O)CC=CC[CH]N + [H] (hydrogen atom),382
C-N,[CH2]CC=CCC(C)=O + [NH2] (amino radical),366
C-H,CC(=O)CC=C[CH]CN + [H] (hydrogen atom),366
C-C,[CH3] (methyl radical) + NCCC=CC[C]=O,356
C-H,CC(=O)[CH]C=CCCN + [H] (hydrogen atom),341
C-C,C[C]=O (acetyl radical) + [CH2]C=CCCN,292
C-C,[CH2]C=CCC(C)=O + [CH2]N,290

CC(=O)CC=CCCc1ccccc1:

bond,radicals formed,bond dissociation enthalpy (kJ/mol)
C-H,CC(=O)CC=CCCc1cc[c]cc1 + [H] (hydrogen atom),472
C-H,CC(=O)CC=CCCc1c[c]ccc1 + [H] (hydrogen atom),470
C-H,CC(=O)CC=CCCc1[c]cccc1 + [H] (hydrogen atom),470
C-H,CC(=O)C[C]=CCCc1ccccc1 + [H] (hydrogen atom),455
C-H,CC(=O)CC=[C]CCc1ccccc1 + [H] (hydrogen atom),454
C-C,[CH2]CC=CCC(C)=O + [c]1ccccc1 (phenyl radical),438
C-C,[CH]=CCC(C)=O + [CH2]Cc1ccccc1,431
C-H,[CH2]C(=O)CC=CCCc1ccccc1 + [H] (hydrogen atom),405
C-C,[CH2]C(C)=O + [CH]=CCCc1ccccc1,404
C-H,CC(=O)CC=CC[CH]c1ccccc1 + [H] (hydrogen atom),377
C-H,CC(=O)CC=C[CH]Cc1ccccc1 + [H] (hydrogen atom),365
C-C,[CH3] (methyl radical) + O=[C]CC=CCCc1ccccc1,357
C-H,CC(=O)[CH]C=CCCc1ccccc1 + [H] (hydrogen atom),337
C-C,C[C]=O (acetyl radical) + [CH2]C=CCCc1ccccc1,294
C-C,[CH2]C=CCC(C)=O + [CH2]c1ccccc1 (benzyl radical),270

CC(=O)CC=CCNC(C)=O:

bond,radicals formed,bond dissociation enthalpy (kJ/mol)
C-H,CC(=O)CC=[C]CNC(C)=O + [H] (hydrogen atom),455
C-H,CC(=O)C[C]=CCNC(C)=O + [H] (hydrogen atom),454
N-H,CC(=O)CC=CC[N]C(C)=O + [H] (hydrogen atom),450
C-H,[CH2]C(=O)NCC=CCC(C)=O + [H] (hydrogen atom),416
C-N,CC(=O)CC=CC[NH] + C[C]=O (acetyl radical),412
C-H,[CH2]C(=O)CC=CCNC(C)=O + [H] (hydrogen atom),407
C-C,[CH2]C(C)=O + [CH]=CCNC(C)=O,406
C-C,[CH]=CCC(C)=O + [CH2]NC(C)=O,403
C-C,CC(=O)CC=CCN[C]=O + [CH3] (methyl radical),374
C-C,[CH3] (methyl radical) + CC(=O)NCC=CC[C]=O,360
C-N,[CH2]C=CCC(C)=O + CC([NH])=O,346
C-H,CC(=O)[CH]C=CCNC(C)=O + [H] (hydrogen atom),343
C-H,CC(=O)CC=C[CH]NC(C)=O + [H] (hydrogen atom),339
C-C,C[C]=O (acetyl radical) + [CH2]C=CCNC(C)=O,296

CC(=O)CC=CCOC(C)=O:

bond,radicals formed,bond dissociation enthalpy (kJ/mol)
C-H,CC(=O)CC=[C]COC(C)=O + [H] (hydrogen atom),458
C-H,CC(=O)C[C]=CCOC(C)=O + [H] (hydrogen atom),455
C-C,[CH]=CCC(C)=O + [CH2]OC(C)=O,422
C-O,CC(=O)CC=CC[O] + C[C]=O (acetyl radical),422
C-H,[CH2]C(=O)OCC=CCC(C)=O + [H] (hydrogen atom),415
C-H,[CH2]C(=O)CC=CCOC(C)=O + [H] (hydrogen atom),406
C-C,[CH2]C(C)=O + [CH]=CCOC(C)=O,402
C-C,CC(=O)CC=CCO[C]=O + [CH3] (methyl radical),396
C-C,[CH3] (methyl radical) + CC(=O)OCC=CC[C]=O,357
C-H,CC(=O)CC=C[CH]OC(C)=O + [H] (hydrogen atom),350
C-H,CC(=O)[CH]C=CCOC(C)=O + [H] (hydrogen atom),340
C-O,[CH2]C=CCC(C)=O + CC([O])=O,312
C-C,C[C]=O (acetyl radical) + [CH2]C=CCOC(C)=O,290

CC(=O)CC=CCOP(=O)(O)O:

bond,radicals formed,bond dissociation enthalpy (kJ/mol)
O-P,CC(=O)CC=CCO[P](=O)O + [OH] (hydroxyl radical),525
O-P,CC(=O)CC=CC[O] + O=[P](O)O,504
O-H,CC(=O)CC=CCOP([O])(=O)O + [H] (hydrogen atom),499
C-H,CC(=O)CC=[C]COP(=O)(O)O + [H] (hydrogen atom),458
C-C,[CH]=CCC(C)=O + [CH2]OP(=O)(O)O,455
C-H,CC(=O)C[C]=CCOP(=O)(O)O + [H] (hydrogen atom),454
C-C,[CH2]C(C)=O + [CH]=CCOP(=O)(O)O,434
C-H,[CH2]C(=O)CC=CCOP(=O)(O)O + [H] (hydrogen atom),407
C-H,CC(=O)[CH]C=CCOP(=O)(O)O + [H] (hydrogen atom),377
C-C,[CH3] (methyl radical) + O=[C]CC=CCOP(=O)(O)O,373
C-H,CC(=O)CC=C[CH]OP(=O)(O)O + [H] (hydrogen atom),365
C-O,[CH2]C=CCC(C)=O + [O]P(=O)(O)O,358
C-C,C[C]=O (acetyl radical) + [CH2]C=CCOP(=O)(O)O,320

CC(=O)CC=CCO[N+](=O)[O-]:

bond,radicals formed,bond dissociation enthalpy (kJ/mol)
C-H,CC(=O)CC=[C]CO[N+](=O)[O-] + [H] (hydrogen atom),463
C-H,CC(=O)C[C]=CCO[N+](=O)[O-] + [H] (hydrogen atom),455
C-C,[CH]=CCC(C)=O + [CH2]O[N+](=O)[O-],423
C-H,[CH2]C(=O)CC=CCO[N+](=O)[O-] + [H] (hydrogen atom),405
C-C,[CH2]C(C)=O + [CH]=CCO[N+](=O)[O-],402
C-H,CC(=O)CC=C[CH]O[N+](=O)[O-] + [H] (hydrogen atom),359
C-C,[CH3] (methyl radical) + O=[C]CC=CCO[N+](=O)[O-],355
C-H,CC(=O)[CH]C=CCO[N+](=O)[O-] + [H] (hydrogen atom),341
C-C,C[C]=O (acetyl radical) + [CH2]C=CCO[N+](=O)[O-],287
C-O,[CH2]C=CCC(C)=O + [O][N+](=O)[O-],285
N-O,CC(=O)CC=CC[O] + O=[N+][O-],176